**Reaction enthalpies from bond strengths (calculated, isolated molecules, 298.15 K, bond dissociation enthalpies in kcal/mol, machine-learned potential, ±0.5 kcal/mol)**

COC(=O)C1COC(O)C1 + water, O -> O=C(O)C1COC(O)C1 + methanol, CO: ΔH 5.3 kcal/mol
  broken: C-O in COC(=O)C1COC(O)C1 101.1, O-H in water, O 118.6
  formed: C-O in O=C(O)C1COC(O)C1 109.7, O-H in methanol, CO 104.7

C=C(CC)C1CO1 + hydrogen fluoride, F -> fluoromethane, CF + isopropenyloxirane, C=C(C)C1CO1: ΔH 13.6 kcal/mol
  broken: C-C in C=C(CC)C1CO1 75.8, F-H in hydrogen fluoride, F 136.3
  formed: C-F in fluoromethane, CF 110.3, C-H in isopropenyloxirane, C=C(C)C1CO1 88.2

CC(=O)NCC(C)Cc1ccccc1 + hydrogen, [H][H] -> acetamide, CC(N)=O + CC(C)Cc1ccccc1: ΔH -11.7 kcal/mol
  broken: N-C in CC(=O)NCC(C)Cc1ccccc1 97.6, H-H in hydrogen, [H][H] 104.1
  formed: N-H in acetamide, CC(N)=O 111.6, C-H in CC(C)Cc1ccccc1 101.8